## Calculated tautomers (gas phase, 298.15 K, from a machine-learned potential, ±0.4 kcal/mol)

| tautomer A | tautomer B | ΔH (A to B) (kcal/mol) | ΔG (A to B) (kcal/mol) |
| --- | --- | --- | --- |
| CN(CC#N)C(O)C=S | CN(CC#N)C(=O)CS | -25.4 | -26.1 |
| CN(CC#N)C(O)=CS | CN(CC#N)C(=O)CS | -15.9 | -16.6 |
| CN(CC=O)C(O)=CF | CN(CC=O)C(=O)CF | -24.7 | -24.8 |
| CN(C=CO)C(=O)CF | CN(CC=O)C(=O)CF | -8.5 | -8.9 |
| CN(C=CO)C(O)=CF | CN(CC=O)C(=O)CF | -28.6 | -29.2 |
| CN(C=CO)C(=O)CN | CN(CC=O)C(=O)CN | -4.8 | -5.9 |
| CN(C=CO)C(O)=CN | CN(CC=O)C(=O)CN | -25.5 | -26.5 |
| CN(CC=O)C(O)C=N | CN(CC=O)C(=O)CN | -20.9 | -21.6 |
| CN(CC=O)C(O)=CN | CN(CC=O)C(=O)CN | -22.6 | -24.0 |
| CN(C=CO)C(O)C=O | CN(CC=O)C(=O)CO | -24.7 | -25.2 |
| CN(C=CO)C(=O)CO | CN(CC=O)C(=O)CO | -4.3 | -4.8 |
| CN(CC=O)C(O)=CO | CN(CC=O)C(=O)CO | -23.5 | -24.1 |
| CN(CC=O)C(O)C=O | CN(CC=O)C(=O)CO | -19.0 | -19.1 |
| CN(C=CO)C(=O)CS | CN(CC=O)C(=O)CS | -4.9 | -5.6 |
| CN(C=CO)C(O)=CS | CN(CC=O)C(=O)CS | -23.1 | -23.6 |
| CN(C=CO)C(O)C=S | CN(CC=O)C(=O)CS | -37.1 | -37.6 |
| CN(CC=O)C(O)C=S | CN(CC=O)C(=O)CS | -27.4 | -27.7 |
| CN(CCN)C(O)C=N | CN(CCN)C(=O)CN | -22.0 | -22.8 |
| CN(CCN)C(O)=CN | CN(CCN)C(=O)CN | -20.5 | -22.2 |